Geometry, computed (gas phase, Å, at the energy minimum):

45
C15H26N2S2
C -2.6045 -2.9802 -0.2772
C -2.3931 -2.3451 -2.7327
C 2.6469 2.9043 2.4097
H 0.7764 1.9824 1.8605
H -0.8458 -3.1609 -4.0038
C 3.0759 3.3791 -0.0272
H 2.5635 1.8597 -1.2512
C 1.8252 1.6970 1.9776
C 0.6608 0.0810 -0.6550
C -0.9795 -2.8509 -2.9682
C -0.2112 -1.0850 -1.0019
H -1.6151 -3.4442 -0.2502
H -1.0160 -1.6967 1.6538
C -2.0374 -1.3266 1.5339
H -2.9019 -3.2856 1.8413
H 1.6255 4.3368 1.1870
H -3.6509 -1.4328 -1.2840
H 5.0561 2.3736 0.9713
H -1.3972 0.6026 0.7985
H -3.0993 -3.1506 -2.9538
H 2.2452 3.3251 3.3314
S 0.2602 -1.5654 -2.6949
H 1.8736 0.8946 2.7128
H 0.0398 -1.9025 -0.3279
H -2.3412 -0.9340 2.5054
S 4.9062 3.1136 -0.1318
C -1.6963 -0.7012 -0.9096
C 2.6436 3.9605 1.3131
C -2.6372 -1.8500 -1.3080
C -2.0624 -0.2081 0.4965
H -0.7491 -3.7084 -2.3358
N 2.2634 2.2283 -0.3556
H 2.9295 4.1225 -0.8103
N 1.4993 0.0018 0.2942
C 2.3059 1.1595 0.6357
H 3.3275 0.7739 0.7561
H -3.0722 0.2112 0.4521
C -2.9556 -2.4711 1.1176
H -3.9906 -2.1153 1.1153
H 3.2872 4.8000 1.5683
H 3.6714 2.5947 2.6321
H -1.8482 0.1201 -1.6183
H -3.3048 -3.7616 -0.5823
H 0.5185 0.9873 -1.2492
H -2.5921 -1.5333 -3.4354
SMILES: S[C@@H]1CCC[C@@H](/N=C/[C@@H]2SCC[C@H]3CCCC[C@H]32)N1

45
C15H26N2S2
C 1.2885 -1.3998 2.9576
H -2.0372 -0.7392 -0.1406
H 1.0296 2.4244 -5.2771
H 1.4816 5.4886 -2.9569
C -0.8580 -2.8880 1.6495
C 0.7881 3.0424 -0.6108
N -0.6167 1.0991 -1.0136
S 1.7703 3.0807 -4.3775
C 0.9736 -1.2087 1.4741
S -1.0637 -2.6032 -1.2691
H -0.8762 2.0823 -3.3039
H -2.9475 -2.4412 1.4252
C 1.6363 4.1175 -1.2818
C 0.3222 3.7295 -3.3942
C -2.2597 -3.2562 1.1863
C 0.2967 2.0375 -1.6409
H 1.9349 4.8725 -0.5544
N -0.4402 2.7449 -2.6766
C 0.8430 -2.7651 3.4748
H 1.1669 1.5088 -2.0649
H 1.3615 2.5150 0.1530
C -0.6220 -3.0422 3.1465
H 0.7787 -0.4074 -1.2814
H -0.8958 -4.0504 3.4654
H -0.1563 -3.5580 1.1385
C -2.2957 -3.5529 -0.3192
H 0.7729 -0.6181 3.5235
H 2.5543 3.6691 -1.6696
H -3.2854 -3.3678 -0.7328
H 2.3565 -1.2630 3.1340
C 0.8613 4.7712 -2.4211
H -2.0421 -4.5964 -0.5035
H 1.2556 -0.1976 1.1746
C -0.1998 -0.0939 -0.8974
C -0.5128 -1.4551 1.2254
C -1.0230 -1.1316 -0.2027
H -1.0675 -0.7775 1.8873
H 1.0131 -2.8309 4.5504
H 1.5648 -1.9037 0.8691
H -1.2676 -2.3472 3.6936
H -0.0877 3.4848 -0.1329
H 1.4569 -3.5415 3.0087
H -0.3326 4.2013 -4.1221
H -0.0001 5.3042 -2.0142
H -2.6199 -4.1370 1.7215
SMILES: S[C@@H]1CCC[C@@H](/N=C/[C@H]2SCC[C@@H]3CCCC[C@H]32)N1

45
C15H26N2S2
C 3.4687 0.1672 2.9547
H 4.2413 -0.0960 3.6786
C -2.0894 1.6913 -3.8216
H -4.1353 1.0029 -3.5942
C 2.5650 -0.3205 0.6533
C -0.6794 1.1145 -3.7826
S -4.0133 -1.5393 -2.1935
C -0.2099 0.8545 -0.2050
N -1.4757 -0.6974 -2.2641
C -3.1268 0.5885 -3.6277
H 1.9354 0.5029 4.4383
H 1.2403 -1.6863 1.5994
C 0.0808 -0.5503 0.2463
H -3.0868 -0.1152 -4.4655
H 2.5869 0.7309 0.3479
H -1.3794 -1.4283 -2.9619
H 1.9991 -1.1475 3.8379
H 0.5090 -0.1833 -2.5396
H -0.2489 1.5998 0.5888
H 0.0651 1.9082 -3.8513
C 2.0836 -0.0970 3.5379
H -0.5290 0.4389 -4.6298
H -3.5565 -1.9755 -1.0127
H -2.9741 0.4953 -1.4847
H 2.7087 -0.9182 -0.2499
C 3.6856 -0.5956 1.6517
H -2.0853 -1.3076 3.1779
N -0.4499 1.2852 -1.3783
C -0.4551 0.3330 -2.4916
H -2.1888 2.4277 -3.0220
C 0.9877 0.2257 2.5235
S -1.4759 -1.2526 0.9182
C -2.8362 -0.1705 -2.3372
H -0.5195 -2.0835 2.9764
H -2.2626 2.2087 -4.7654
H 1.1302 1.2719 2.2335
H -1.0593 0.9102 2.7927
C 1.2067 -0.6396 1.2746
C -1.1130 -1.2128 2.6966
H -0.3711 0.1227 4.2025
H 0.3241 -1.1779 -0.6061
H 3.5680 1.2395 2.7614
C -0.4280 0.0791 3.1116
H 4.6519 -0.3350 1.2178
H 3.7116 -1.6687 1.8632
SMILES: S[C@@H]1CCC[C@@H](/N=C\[C@@H]2SCC[C@H]3CCCC[C@@H]32)N1

42
C14H21N3O2S2
N -3.3727 -1.4662 3.1416
H -1.5987 0.1929 -0.8637
C 0.4565 -0.4810 -0.7868
H 0.8143 0.3110 -1.4520
H -1.3972 -1.4885 -0.4029
H 1.8765 3.4429 -0.9445
H 1.7113 -1.7716 -4.7457
H -0.8070 -3.2222 -2.2253
O 2.6414 2.8551 0.8229
H 2.3066 -1.5660 -0.8551
H -1.0733 -1.0944 1.9713
C -1.2078 -1.1341 -2.5268
H 1.5701 -3.2062 -2.6013
N -4.5298 -1.3722 3.7092
C -1.0395 0.9944 1.7131
H -0.2102 2.0652 -0.7788
C 1.8407 2.5633 -0.3053
H 1.3757 0.5122 2.8771
H 0.9064 -2.5225 -0.3813
C 0.3338 1.0998 1.1010
H -0.8744 -0.3308 -3.1872
N -3.6507 0.8099 3.0489
C -2.8827 -0.2336 2.7735
H -2.2653 -1.3001 -2.7331
H -0.0050 3.1417 0.5927
S 1.9278 -1.0832 -3.6194
H -0.5359 -2.6874 -3.8776
C -0.4158 -2.3991 -2.8325
C -1.5843 -0.1539 2.1202
H 3.3770 2.0119 2.4990
C 1.0663 -2.2466 -2.4992
H -1.5675 1.9252 1.8929
C -1.0221 -0.7088 -1.0714
O 0.7678 -0.1493 0.5635
H 0.9530 2.2291 2.8305
C 1.2525 -1.7456 -1.0678
C 1.3269 1.3933 2.2360
H 3.1188 0.8760 1.1604
S -4.9687 0.2226 3.7665
C 0.4061 2.2584 0.1002
C 2.7010 1.7372 1.6922
H 2.2778 1.7214 -0.8550
SMILES: S[C@@H]1CCC[C@@H](OC2(/C=C/c3nnsn3)CCOCC2)C1

42
C14H21N3O2S2
N 0.7654 3.3675 1.7934
C 1.7407 1.1666 1.6374
C -0.9004 2.1338 -2.3396
N -0.4916 1.6562 2.6607
H -0.7613 -1.7551 -1.8461
C 1.8167 -3.1766 1.0447
H 2.0266 -4.0803 0.4764
C -0.9651 1.5632 -0.9270
O 1.2213 -3.5924 2.2542
H 1.8491 -1.9487 3.3317
H -0.0078 -2.8074 -0.0033
C -1.6508 1.2496 -3.3237
H 2.7752 -2.6856 1.2571
C -0.0607 -1.5346 2.4023
H 0.4968 -2.8778 3.9926
O -0.6089 -0.3337 0.4598
C -0.4250 0.1402 -0.8731
H -1.6497 -0.8105 -3.9683
C 0.8987 -2.2567 0.2491
S -1.5646 3.8262 -2.2609
H -0.2956 -0.6902 3.0460
C 1.6815 -0.1161 1.2522
H 0.6435 0.1599 -1.1194
H -2.7101 1.2473 -3.0551
S -0.5985 4.0412 2.3255
H 1.3947 -1.9652 -0.6802
H -0.3960 2.1983 -0.2500
H -1.3961 4.1214 -3.5551
H -0.9859 -2.0728 2.1900
H -2.0021 1.5492 -0.5791
C -1.0970 -0.1711 -3.2794
C 0.9209 -2.4761 3.0756
H 2.6406 -0.5572 1.0060
H 2.7072 1.6529 1.6242
C 0.4799 -1.0250 1.0651
C 0.6573 2.0674 2.0288
H 0.1472 2.2039 -2.6418
H -0.0572 -0.1659 -3.6211
H -1.5736 1.6624 -4.3309
C -1.1663 -0.7446 -1.8671
N -1.2913 2.6429 2.8887
H -2.2078 -0.8066 -1.5405
SMILES: S[C@@H]1CCC[C@H](OC2(/C=C\c3nnsn3)CCOCC2)C1